## Deprotonation enthalpies (computed, isolated molecules, 298.15 K, ±2 kJ/mol)

### CC(=O)c1ccc(-c2ccccc2)s1

ion formed: atom; deprotonation enthalpy (kJ/mol)
[CH2-]C(=O)c1ccc(-c2ccccc2)s1: C; 1499

### CC(=O)c1ccc(-c2cccs2)s1

[CH2-]C(=O)c1ccc(-c2cccs2)s1: C; 1496

### CC(=O)c1ccc(C#N)s1

[CH2-]C(=O)c1ccc(C#N)s1: C; 1456

### CC(=O)c1ccc(C2CO2)s1

[CH2-]C(=O)c1ccc(C2CO2)s1: C; 1502

### CC(=O)c1ccc(O)s1

CC(=O)c1ccc([O-])s1: O; 1353
[CH2-]C(=O)c1ccc(O)s1: C; 1513

### CC(=O)c1ccc(S(C)(=O)=O)s1

[CH2-]C(=O)c1ccc(S(C)(=O)=O)s1: C; 1458
[CH2-]S(=O)(=O)c1ccc(C(C)=O)s1: C; 1482

### CC(=O)c1ccc(S)s1

CC(=O)c1ccc([S-])s1: S; 1357
[CH2-]C(=O)c1ccc(S)s1: C; 1493